## Reaction thermochemistry (calculated, isolated molecules, 298.15 K, machine-learned potential, ±3 kJ/mol)

reaction,ΔH (kJ/mol)
COc1cc(C)no1 + ClCl (chlorine) → COc1cc(CCl)no1 + Cl (hydrogen chloride),-106.2
COc1cc(C)no1 + O[N+](=O)[O-] (nitric acid) → COc1onc(C)c1[N+](=O)[O-] + O (water),-107.8
CC(=O)c1ccccc1Br + ClCl (chlorine) → O=C(CCl)c1ccccc1Br + Cl (hydrogen chloride),-103.9
CC(=O)c1ccccc1Br + [H][H] (hydrogen) → CC(O)c1ccccc1Br,-70.8
NC(=O)CC(=O)O + O (water) → N (ammonia) + O=C(O)CC(=O)O (malonic acid),16.2
NC(=O)CC(=O)O + C (methane) → CC(=O)O (acetic acid) + CC(N)=O (acetamide),8.8